Computed tautomeric equilibria (isolated molecules, 298.15 K, ±1.5 to 4 kJ/mol)

tautomer A: tautomer B, ΔH (A to B) (kJ/mol), ΔG (A to B) (kJ/mol)
CNC1C(O)C1C=O: CNC1C(=CO)C1O, 90.5, 87.0
CNC1CC(C#CSC)c2[nH]ncc2C(OC(F)(F)F)C1: CNC1CC(C#CSC)c2n[nH]cc2C(OC(F)(F)F)C1, 7.6, 6.7